## Electron affinities of radicals (computed, gas phase, 298.15 K, ±2 kJ/mol)

radical,anion,electron affinity (kJ/mol)
C=Cc1cccc(O[CH]C(N)=O)c1,C=Cc1cccc(O[CH-]C(N)=O)c1,154.6
C=Cc1cccc(O[CH]C#N)c1,C=Cc1cccc(O[CH-]C#N)c1,167.5
C=Cc1cccc(O[CH]C(C)=O)c1,C=Cc1cccc(O[CH-]C(C)=O)c1,180.9
[CH2]C(=O)COc1cccc(C=C)c1,C=Cc1cccc(OCC([CH2-])=O)c1,216.4
[CH2]C(=O)OCOc1cccc(C=C)c1,C=Cc1cccc(OCOC([CH2-])=O)c1,227.3
C=Cc1cccc(OCC([NH])=O)c1,C=Cc1cccc(OCC([NH-])=O)c1,312.8